Isomers, calculated (gas phase, 298.15 K)

**C6H10O (±1.4 kJ/mol)**

| isomer | enthalpy above the lowest of these (kJ/mol) |
| --- | --- |
| C=C[C@H](O)C1CC1 | 73.9 |
| CC/C=C/CC=O | 0.0 |
| C=C[C@H](O)C(=C)C | 39.1 |
| C=CC[C@H](O)C=C | 46.0 |

**C11H13N3O2 (±3 kJ/mol)**

| isomer | enthalpy above the lowest of these (kJ/mol) |
| --- | --- |
| CN(C)c1cnnc(OCc2ccco2)c1 | 217.5 |
| O=C(O)c1nccc(/C=N/C2CCCC2)n1 | 0.0 |
| O=C(Nc1cccc(/C=N/O)c1)NC1CC1 | 158.4 |
| OCCc1cccc(CCc2nnon2)c1 | 226.0 |
| COc1cc2nnoc2c(/C=C/C(C)C)n1 | 213.2 |

**C11H16N2O2 (±1 kJ/mol)**

| isomer | enthalpy above the lowest of these (kJ/mol) |
| --- | --- |
| CO[C@]12CC[C@]1(Oc1cc[nH]c1)CNC2 | 98.4 |
| CO[C@]12CC[C@@]1(Oc1cc[nH]c1)CNC2 | 0.0 |

**C7H14N4O5S (±1.1 kJ/mol)**

| isomer | enthalpy above the lowest of these (kJ/mol) |
| --- | --- |
| C[C@@](CO)([C@@](C)(NO)c1nnon1)S(C)(=O)=O | 0.0 |
| C[C@](NO)(c1nnon1)[C@](C)(CO)S(C)(=O)=O | 0.7 |

**C13H16FNO3 (±3 kJ/mol)**

| isomer | enthalpy above the lowest of these (kJ/mol) |
| --- | --- |
| COC(=O)C[C@H](Cc1ccccc1)C(=O)NCF | 14.7 |
| CC(=O)NCC(=O)O[C@H](C)Cc1ccc(F)cc1 | 0.0 |

**C4H5F3O (±1.5 kJ/mol)**

| isomer | enthalpy above the lowest of these (kJ/mol) |
| --- | --- |
| O=CCCC(F)(F)F | 13.0 |
| C[C@H](C=O)C(F)(F)F | 22.6 |
| CO/C=C/C(F)(F)F | 97.7 |
| O=C(CF)CC(F)F | 70.8 |
| CC(=O)CC(F)(F)F | 0.0 |
| O=C[C@H](F)CC(F)F | 80.6 |

**C8H13ClO2 (±0.9 kJ/mol)**

| isomer | enthalpy above the lowest of these (kJ/mol) |
| --- | --- |
| CC(=O)O[C@H]1CC[C@@H](CCl)C1 | 0.7 |
| CC(=O)O[C@H]1CC[C@H](CCl)C1 | 0.0 |

**C10H18O2 (±0.9 kJ/mol)**

| isomer | enthalpy above the lowest of these (kJ/mol) |
| --- | --- |
| CC(C)(C)[C@H]1C[C@@H](O)CCC1=O | 1.7 |
| CC(C)(C)[C@H]1C[C@H](O)CCC1=O | 0.0 |